Calculated conformers (isolated molecules, atoms numbered as in the SMILES, hydrogens last, from a machine-learned potential, ±0.1 kcal/mol):

CC[C@@H](O)NC(=O)c1ccccc1

conformer  shape                                                                                                                       energy above the lowest (kcal/mol)
1          C1-C2-C3-O4 62°; C2-C3-O4-H20 -176°; C2-C3-N5-C6 -180°; C3-N5-C6-O7 -4°; N5-C6-C8-C9 -160°; hydrogen bond O4-H···O7 2.16 Å  0.00
2          C1-C2-C3-O4 175°; C2-C3-O4-H20 -176°; C2-C3-N5-C6 179°; C3-N5-C6-O7 -4°; N5-C6-C8-C9 21°; hydrogen bond O4-H···O7 2.19 Å    0.32
3          C1-C2-C3-O4 174°; C2-C3-O4-H20 67°; C2-C3-N5-C6 -74°; C3-N5-C6-O7 4°; N5-C6-C8-C9 159°; hydrogen bond O4-H···O7 2.08 Å      1.97
4          C1-C2-C3-O4 59°; C2-C3-O4-H20 67°; C2-C3-N5-C6 -75°; C3-N5-C6-O7 4°; N5-C6-C8-C9 159°; hydrogen bond O4-H···O7 2.05 Å       2.15
5          C1-C2-C3-O4 175°; C2-C3-O4-H20 66°; C2-C3-N5-C6 -73°; C3-N5-C6-O7 1°; N5-C6-C8-C9 -157°; hydrogen bond O4-H···O7 2.08 Å     2.51

C=Cc1cnc(OC)cn1

conformer  shape                               energy above the lowest (kcal/mol)
1          C1-C2-C3-C4 -180°; N5-C6-O7-C8 0°   0.00
2          C1-C2-C3-C4 -11°; N5-C6-O7-C8 0°    1.20
3          C1-C2-C3-C4 180°; N5-C6-O7-C8 179°  4.19
4          C1-C2-C3-C4 -11°; N5-C6-O7-C8 179°  5.00

c1cc(C[C@@H]2CS[C@@H]3CCCC[C@H]3C2)c2nncnc2c1

conformer  shape                                                                                                                                       energy above the lowest (kcal/mol)
1          C2-C3-C4-C5 103°; C3-C4-C5-C6 -59°; C4 on C5 axial; C9 on C8 equatorial; C12 on C13 equatorial; S7 on C8 equatorial; C14 on C13 equatorial  0.00
2          C2-C3-C4-C5 76°; C3-C4-C5-C6 -172°; C4 on C5 axial; C9 on C8 equatorial; C12 on C13 equatorial; S7 on C8 equatorial; C14 on C13 equatorial  0.75
3          C2-C3-C4-C5 -79°; C3-C4-C5-C6 -66°                                                                                                          5.78
4          C2-C3-C4-C5 104°; C3-C4-C5-C6 -62°                                                                                                          6.32

c1cc(C[C@@H]2CS[C@H]3CCCC[C@H]3C2)c2nncnc2c1

conformer  shape                                                                                                                                  energy above the lowest (kcal/mol)
1          C2-C3-C4-C5 104°; C3-C4-C5-C6 -64°; C4 on C5 equatorial; C9 on C8 equatorial; C12 on C13 axial; S7 on C8 axial; C14 on C13 equatorial  0.00
2          C2-C3-C4-C5 78°; C3-C4-C5-C6 -177°; C4 on C5 equatorial; C9 on C8 equatorial; C12 on C13 axial; S7 on C8 axial; C14 on C13 equatorial  0.51
3          C2-C3-C4-C5 88°; C3-C4-C5-C6 61°; C4 on C5 equatorial; C9 on C8 equatorial; C12 on C13 axial; S7 on C8 axial; C14 on C13 equatorial    1.27
4          C2-C3-C4-C5 -29°; C3-C4-C5-C6 -63°; C4 on C5 equatorial; C9 on C8 equatorial; C12 on C13 axial; S7 on C8 axial; C14 on C13 equatorial  1.72

C=CC[C@@H](N=O)P(C)C

conformer  shape                                                                     energy above the lowest (kcal/mol)
1          C1-C2-C3-C4 -117°; C2-C3-C4-N5 70°; C3-C4-N5-O6 -140°; C3-C4-P7-C8 -174°  0.00
2          C1-C2-C3-C4 1°; C2-C3-C4-N5 73°; C3-C4-N5-O6 -142°; C3-C4-P7-C8 -70°      0.05
3          C1-C2-C3-C4 116°; C2-C3-C4-N5 66°; C3-C4-N5-O6 21°; C3-C4-P7-C8 -75°      0.12
4          C1-C2-C3-C4 -114°; C2-C3-C4-N5 166°; C3-C4-N5-O6 20°; C3-C4-P7-C8 -78°    0.19
5          C1-C2-C3-C4 124°; C2-C3-C4-N5 166°; C3-C4-N5-O6 21°; C3-C4-P7-C8 -176°    0.63

Nc1cnc(S(=O)(=O)c2nnsn2)o1

conformer  shape                                                    energy above the lowest (kcal/mol)
1          H15-N1-C2-C3 153°; N4-C5-S6-O7 171°; C5-S6-C9-N10 -38°   0.00
2          H15-N1-C2-C3 -27°; N4-C5-S6-O7 164°; C5-S6-C9-N10 -28°   0.21
3          H15-N1-C2-C3 155°; N4-C5-S6-O7 -21°; C5-S6-C9-N10 -174°  0.55
4          H15-N1-C2-C3 -19°; N4-C5-S6-O7 135°; C5-S6-C9-N10 74°    0.93